Bond dissociation enthalpies, computed (gas phase, 298.15 K, some bonds left out, machine-learned potential, ±0.019 eV)

C=CCC(=O)Oc1ccccc1:

bond	radicals formed	bond dissociation enthalpy (eV)
C-O	C=CC[C]=O + phenoxy radical ([O]c1ccccc1)	3.301
C-H	C=C[CH]C(=O)Oc1ccccc1 + hydrogen atom ([H])	3.530
C-C	vinyl radical ([CH]=C) + [CH2]C(=O)Oc1ccccc1	4.177
C-O	C=CCC([O])=O + phenyl radical ([c]1ccccc1)	4.359
C-H	C=[C]CC(=O)Oc1ccccc1 + hydrogen atom ([H])	4.732
C-H	[CH]=CCC(=O)Oc1ccccc1 + hydrogen atom ([H])	4.826
C-H	C=CCC(=O)Oc1c[c]ccc1 + hydrogen atom ([H])	4.896
C-H	C=CCC(=O)Oc1cc[c]cc1 + hydrogen atom ([H])	4.916
C-H	C=CCC(=O)Oc1[c]cccc1 + hydrogen atom ([H])	4.933

C=CCCC(=O)F:

bond	radicals formed	bond dissociation enthalpy (eV)
C-C	allyl radical ([CH2]C=C) + [CH2]C(=O)F	3.102
C-H	C=C[CH]CC(=O)F + hydrogen atom ([H])	3.722
C-H	C=CC[CH]C(=O)F + hydrogen atom ([H])	4.089
C-C	[CH2]CC=C + O=[C]F	4.211
C-C	vinyl radical ([CH]=C) + [CH2]CC(=O)F	4.360
C-H	C=[C]CCC(=O)F + hydrogen atom ([H])	4.693
C-H	[CH]=CCCC(=O)F + hydrogen atom ([H])	4.819
C-F	C=CCC[C]=O + fluorine atom ([F])	5.276

CC#CC(=O)Cc1ccc(C(F)(F)F)cc1:

bond	radicals formed	bond dissociation enthalpy (eV)
C-C	CC#C[C]=O + [CH2]c1ccc(C(F)(F)F)cc1	3.047
C-H	CC#CC(=O)[CH]c1ccc(C(F)(F)F)cc1 + hydrogen atom ([H])	3.637
C-H	[CH2]C#CC(=O)Cc1ccc(C(F)(F)F)cc1 + hydrogen atom ([H])	3.920
C-C	[CH2]C(=O)C#CC + FC(F)(F)c1cc[c]cc1	4.202
C-C	CC#CC(=O)Cc1cc[c]cc1 + F[C](F)F	4.802
C-H	CC#CC(=O)Cc1[c]cc(C(F)(F)F)cc1 + hydrogen atom ([H])	4.921
C-H	CC#CC(=O)Cc1c[c]c(C(F)(F)F)cc1 + hydrogen atom ([H])	4.943
C-C	[C]#CC + O=[C]Cc1ccc(C(F)(F)F)cc1	5.053
C-F	CC#CC(=O)Cc1ccc([C](F)F)cc1 + fluorine atom ([F])	5.166
C-C	methyl radical ([CH3]) + [C]#CC(=O)Cc1ccc(C(F)(F)F)cc1	5.488

CC#CCC(=O)F:

bond	radicals formed	bond dissociation enthalpy (eV)
C-C	[CH2]C#CC + O=[C]F	3.551
C-H	CC#C[CH]C(=O)F + hydrogen atom ([H])	3.611
C-H	[CH2]C#CCC(=O)F + hydrogen atom ([H])	3.977
C-C	[C]#CC + [CH2]C(=O)F	5.086
C-F	CC#CC[C]=O + fluorine atom ([F])	5.211
C-C	methyl radical ([CH3]) + [C]#CCC(=O)F	5.477

CC#CCC(=O)OC(C)=O:

bond	radicals formed	bond dissociation enthalpy (eV)
C-C	[CH2]C#CC + CC(=O)O[C]=O	3.344
C-H	CC#C[CH]C(=O)OC(C)=O + hydrogen atom ([H])	3.662
C-O	CC#CC[C]=O + CC([O])=O	3.905
C-O	CC#CCC([O])=O + acetyl radical (C[C]=O)	3.925
C-H	[CH2]C#CCC(=O)OC(C)=O + hydrogen atom ([H])	3.960
C-C	CC#CCC(=O)O[C]=O + methyl radical ([CH3])	3.990
C-H	[CH2]C(=O)OC(=O)CC#CC + hydrogen atom ([H])	4.281
C-C	[C]#CC + [CH2]C(=O)OC(C)=O	5.147
C-C	methyl radical ([CH3]) + [C]#CCC(=O)OC(C)=O	5.491

CC#CCC(=O)[SiH3]:

bond	radicals formed	bond dissociation enthalpy (eV)
C-C	[CH2]C#CC + O=[C][SiH3]	2.749
C-Si	CC#CC[C]=O + [SiH3]	3.126
C-H	CC#C[CH]C(=O)[SiH3] + hydrogen atom ([H])	3.549
Si-H	CC#CCC(=O)[SiH2] + hydrogen atom ([H])	3.853
C-H	[CH2]C#CCC(=O)[SiH3] + hydrogen atom ([H])	3.957
C-C	[C]#CC + [CH2]C(=O)[SiH3]	5.073
C-C	methyl radical ([CH3]) + [C]#CCC(=O)[SiH3]	5.482

CC(=O)B(O)O:

bond	radicals formed	bond dissociation enthalpy (eV)
C-C	methyl radical ([CH3]) + O=[C]B(O)O	3.494
C-B	acetyl radical (C[C]=O) + O[B]O	3.986
C-H	[CH2]C(=O)B(O)O + hydrogen atom ([H])	4.080
O-H	CC(=O)B([O])O + hydrogen atom ([H])	4.710
B-O	CC(=O)[B]O + hydroxyl radical ([OH])	6.544

CC(=O)Br:

bond	radicals formed	bond dissociation enthalpy (eV)
C-Br	acetyl radical (C[C]=O) + bromine atom ([Br])	3.005
C-H	[CH2]C(=O)Br + hydrogen atom ([H])	4.245